# Isomers, computed (isolated molecules, 298.15 K, from a machine-learned potential, ±0.3 kcal/mol)

## C5H10ClN

| isomer | relative enthalpy (kcal/mol) |
| --- | --- |
| N[C@@H]1CCC[C@H]1Cl | 0.4 |
| N[C@@H]1CCC[C@@H]1Cl | 0.0 |

## C13H14N2O3

| isomer | relative enthalpy (kcal/mol) |
| --- | --- |
| NC(=O)[C@@H]1C=CCC[C@H]1c1ccc([N+](=O)[O-])cc1 | 0.0 |
| NC(=O)[C@@H]1C=CCC[C@@H]1c1ccc([N+](=O)[O-])cc1 | 1.0 |

## C18H28N2S

| isomer | relative enthalpy (kcal/mol) |
| --- | --- |
| CCCc1ccc(CS[C@@]23CCCC[C@H]2CCNC3)cn1 | 4.7 |
| CCCc1ccc(CS[C@@]23CCCC[C@@H]2CCNC3)cn1 | 0.0 |

## C8H15N5O2S

| isomer | relative enthalpy (kcal/mol) |
| --- | --- |
| C=C([C@@H](C)CS(N)(=O)=O)[C@H](C)c1nnn[nH]1 | 0.0 |
| C=C([C@@H](C)c1nnn[nH]1)[C@@H](C)CS(N)(=O)=O | 2.3 |